Calculated deprotonation enthalpies (isolated molecules, 298.15 K, from a machine-learned potential, ±3 kJ/mol):

**NCC1C=CC(c2ccc([N+](=O)[O-])cc2)C=C1**

ion formed                                atom  deprotonation enthalpy (kJ/mol)
[NH-]CC1C=CC(c2ccc([N+](=O)[O-])cc2)C=C1  N     1588.0

**CCCC=CC(=O)CSC**

ion formed          atom  deprotonation enthalpy (kJ/mol)
CCCC=CC(=O)[CH-]SC  C     1484.0

**C#Cc1cccc(C(=O)NCC(C)C)c1**

ion formed                    atom  deprotonation enthalpy (kJ/mol)
C#Cc1cccc(C(=O)[N-]CC(C)C)c1  N     1461.4
[C-]#Cc1cccc(C(=O)NCC(C)C)c1  C     1530.9